Computed conformers (isolated molecules, atoms numbered as in the SMILES, hydrogens last, from a machine-learned potential, ±0.1 kcal/mol)

**C#CCCOC**

| conformer | shape | relative energy (kcal/mol) |
| --- | --- | --- |
| 1 | C2-C3-C4-O5 -180°; C3-C4-O5-C6 -180° | 0.00 |
| 2 | C2-C3-C4-O5 68°; C3-C4-O5-C6 -176° | 0.99 |
| 3 | C2-C3-C4-O5 177°; C3-C4-O5-C6 79° | 1.21 |
| 4 | C2-C3-C4-O5 57°; C3-C4-O5-C6 66° | 1.96 |
| 5 | C2-C3-C4-O5 81°; C3-C4-O5-C6 -75° | 2.13 |

14
C#CCCOC conformer 1, 0.00 kcal/mol
C 1.8665 1.9039 -2.0282
C 0.9790 1.1548 -1.7069
C -0.0820 0.2481 -1.2777
C 0.0076 -0.0456 0.2098
O -1.0430 -0.9248 0.5320
C -1.0426 -1.2507 1.9024
H 2.6425 2.5642 -2.3252
H -1.0563 0.6853 -1.4950
H -0.0164 -0.6896 -1.8290
H 0.9761 -0.4995 0.4479
H -0.0777 0.8836 0.7843
H -0.1056 -1.7356 2.1922
H -1.8677 -1.9356 2.0730
H -1.1806 -0.3586 2.5202

14
C#CCCOC conformer 2, 0.99 kcal/mol
C 2.5464 0.6613 -1.3987
C 1.9685 0.2905 -0.4088
C 1.2547 -0.1335 0.7932
C -0.2359 0.1423 0.7172
O -0.7946 -0.6977 -0.2620
C -2.1661 -0.4368 -0.4432
H 3.0549 0.9830 -2.2724
H 1.4022 -1.2020 0.9513
H 1.6667 0.3858 1.6593
H -0.6966 -0.0592 1.6919
H -0.4148 1.1940 0.4662
H -2.7195 -0.5626 0.4928
H -2.5380 -1.1460 -1.1760
H -2.3277 0.5809 -0.8109

14
C#CCCOC conformer 3, 1.21 kcal/mol
C 0.2320 1.1357 -3.0204
C 0.1252 1.0510 -1.8230
C 0.0278 0.8967 -0.3746
C 0.6638 -0.4197 0.0763
O 0.6467 -0.5696 1.4764
C -0.6062 -0.9849 1.9724
H 0.3203 1.2257 -4.0741
H 0.5381 1.7214 0.1229
H -1.0205 0.9340 -0.0785
H 0.1573 -1.2610 -0.4086
H 1.7091 -0.4342 -0.2253
H -1.3898 -0.2466 1.7848
H -0.4974 -1.1109 3.0452
H -0.9064 -1.9377 1.5267

14
C#CCCOC conformer 4, 1.96 kcal/mol
C 0.8958 -1.8346 -1.9213
C 0.2166 -1.4613 -0.9987
C -0.5937 -1.0031 0.1257
C 0.1981 -0.1528 1.1205
O 0.8143 0.9753 0.5519
C -0.1042 1.9363 0.0844
H 1.4945 -2.1648 -2.7329
H -1.4530 -0.4460 -0.2489
H -0.9928 -1.8652 0.6633
H -0.4770 0.1532 1.9290
H 1.0040 -0.7466 1.5460
H -0.6385 1.5935 -0.8049
H 0.4687 2.8218 -0.1739
H -0.8330 2.1944 0.8598

**C#CCCc1ccc(N)cc1**

| conformer | shape | relative energy (kcal/mol) |
| --- | --- | --- |
| 1 | C2-C3-C4-C5 179°; C3-C4-C5-C6 88°; C7-C8-N9-H19 -156° | 0.00 |
| 2 | C2-C3-C4-C5 -65°; C3-C4-C5-C6 -84°; C7-C8-N9-H19 27° | 0.28 |

**C#CCCc1ccc(OC)cc1**

| conformer | shape | relative energy (kcal/mol) |
| --- | --- | --- |
| 1 | C2-C3-C4-C5 179°; C3-C4-C5-C6 91°; C7-C8-O9-C10 -1° | 0.00 |
| 2 | C2-C3-C4-C5 65°; C3-C4-C5-C6 -95°; C7-C8-O9-C10 0° | 0.22 |
| 3 | C2-C3-C4-C5 65°; C3-C4-C5-C6 85°; C7-C8-O9-C10 0° | 0.30 |

**C#CCCc1ccco1**

| conformer | shape | relative energy (kcal/mol) |
| --- | --- | --- |
| 1 | C2-C3-C4-C5 179°; C3-C4-C5-C6 114° | 0.00 |
| 2 | C2-C3-C4-C5 -65°; C3-C4-C5-C6 115° | 0.25 |
| 3 | C2-C3-C4-C5 64°; C3-C4-C5-C6 88° | 1.48 |

17
C#CCCc1ccco1 conformer 1, 0.00 kcal/mol
C -2.6316 -3.1220 -0.1741
C -1.8522 -2.2690 0.1692
C -0.9011 -1.2254 0.5425
C -0.4471 -0.4048 -0.6737
C 0.4987 0.6733 -0.2949
C 1.8068 0.9112 -0.5657
C 2.1507 2.1234 0.1184
C 1.0251 2.5244 0.7533
O 0.0052 1.6543 0.5155
H -3.3186 -3.8767 -0.4650
H -0.0314 -1.6790 1.0192
H -1.3576 -0.5611 1.2763
H -1.3245 0.0227 -1.1610
H 0.0409 -1.0576 -1.3955
H 2.4445 0.2999 -1.1793
H 3.1022 2.6234 0.1339
H 0.7899 3.3630 1.3811

17
C#CCCc1ccco1 conformer 2, 0.25 kcal/mol
C -0.9125 -2.3230 -1.7380
C -0.7636 -1.1295 -1.8123
C -0.5432 0.3126 -1.8827
C 0.6630 0.7593 -1.0421
C 0.4681 0.5346 0.4105
C 1.0738 -0.2629 1.3244
C 0.4020 -0.0371 2.5703
C -0.5606 0.8786 2.3137
O -0.5381 1.2424 1.0018
H -1.0560 -3.3727 -1.6770
H -0.3838 0.6016 -2.9218
H -1.4354 0.8334 -1.5350
H 0.8402 1.8198 -1.2283
H 1.5511 0.2133 -1.3558
H 1.8919 -0.9335 1.1303
H 0.6094 -0.4936 3.5213
H -1.3062 1.3568 2.9206

17
C#CCCc1ccco1 conformer 3, 1.48 kcal/mol
C -1.1789 -1.6199 2.3313
C -0.9094 -1.7459 1.1637
C -0.5948 -1.8735 -0.2566
C -0.8201 -0.5707 -1.0421
C 0.0754 0.5378 -0.6228
C 1.3203 0.9198 -1.0089
C 1.6694 2.0478 -0.1984
C 0.6077 2.2633 0.6138
O -0.3736 1.3546 0.3708
H -1.4145 -1.5072 3.3597
H 0.4453 -2.1823 -0.3678
H -1.2128 -2.6613 -0.6893
H -1.8564 -0.2534 -0.9298
H -0.6469 -0.7739 -2.0986
H 1.9131 0.4563 -1.7780
H 2.5794 2.6197 -0.2239
H 0.3968 2.9888 1.3770

**C(C[C@H]1CO1)[C@@H]1CO1**

| conformer | shape | relative energy (kcal/mol) |
| --- | --- | --- |
| 1 | C6-C1-C2-C3 -180°; C1-C2-C3-C4 -142°; C2-C1-C6-C7 142° | 0.00 |
| 2 | C6-C1-C2-C3 -64°; C1-C2-C3-C4 95°; C2-C1-C6-C7 150° | 0.41 |
| 3 | C6-C1-C2-C3 -71°; C1-C2-C3-C4 -144°; C2-C1-C6-C7 145° | 0.52 |
| 4 | C6-C1-C2-C3 -179°; C1-C2-C3-C4 96°; C2-C1-C6-C7 144° | 0.68 |
| 5 | C6-C1-C2-C3 -180°; C1-C2-C3-C4 94°; C2-C1-C6-C7 -93° | 1.04 |

18
C(C[C@H]1CO1)[C@@H]1CO1 conformer 1, 0.00 kcal/mol
C -0.2766 -0.0549 0.7098
C 0.2793 0.0637 -0.7053
C 1.6093 -0.6132 -0.8329
C 2.6843 -0.0622 -1.6524
O 2.7131 0.0695 -0.2269
C -1.6102 0.6152 0.8360
C -2.6860 0.0535 1.6470
O -2.7077 -0.0689 0.2208
H 0.4255 0.3946 1.4153
H -0.3878 -1.1077 0.9773
H 0.3951 1.1159 -0.9735
H -0.4253 -0.3831 -1.4100
H 1.6164 -1.6833 -0.6490
H 3.4407 -0.7171 -2.0642
H 2.5102 0.8620 -2.1897
H -1.6223 1.6866 0.6593
H -3.4471 0.7023 2.0593
H -2.5109 -0.8730 2.1790

18
C(C[C@H]1CO1)[C@@H]1CO1 conformer 2, 0.41 kcal/mol
C -0.5262 0.1226 -1.1806
C -1.4499 0.1578 0.0353
C -0.9855 -0.7527 1.1345
C -0.1635 -0.2684 2.2351
O -1.5617 -0.5253 2.4231
C 0.8469 0.6442 -0.8766
C 2.0332 0.1589 -1.5766
O 1.7493 -0.2672 -0.2398
H -0.9590 0.7252 -1.9817
H -0.4329 -0.8986 -1.5565
H -2.4586 -0.1332 -0.2632
H -1.5151 1.1733 0.4322
H -0.9000 -1.8030 0.8733
H 0.5021 -0.9487 2.7482
H 0.1135 0.7782 2.2609
H 0.8882 1.6467 -0.4598
H 2.8998 0.7993 -1.6762
H 1.9193 -0.6093 -2.3313

18
C(C[C@H]1CO1)[C@@H]1CO1 conformer 3, 0.52 kcal/mol
C -0.3332 -0.0677 -1.1224
C -0.2374 1.1410 -0.1924
C -0.2191 0.7450 1.2556
C -0.8758 1.5651 2.2693
O -1.4913 0.3644 1.7929
C 0.9322 -0.8715 -1.1590
C 0.9259 -2.3247 -1.3032
O 1.1879 -1.7209 -0.0333
H -0.5514 0.2690 -2.1383
H -1.1570 -0.7084 -0.8030
H -1.0930 1.7982 -0.3536
H 0.6649 1.7150 -0.4218
H 0.5893 0.0951 1.5692
H -1.3704 2.4797 1.9653
H -0.5378 1.5267 3.2967
H 1.8175 -0.3411 -1.4987
H 1.7733 -2.8260 -1.7520
H -0.0245 -2.8390 -1.3715

18
C(C[C@H]1CO1)[C@@H]1CO1 conformer 4, 0.68 kcal/mol
C -0.0805 -0.6265 -0.3989
C -0.6709 0.3253 0.6362
C -0.1247 0.0528 2.0054
C 1.0099 0.8045 2.5371
O -0.3226 1.0676 2.9887
C -0.6090 -0.3477 -1.7732
C 0.2219 -0.4952 -2.9644
O -0.0613 0.8009 -2.4268
H -0.3139 -1.6612 -0.1324
H 1.0069 -0.5300 -0.4167
H -1.7585 0.2213 0.6571
H -0.4486 1.3573 0.3623
H -0.2804 -0.9528 2.3857
H 1.6602 0.3543 3.2757
H 1.4454 1.5890 1.9301
H -1.6843 -0.4382 -1.8954
H -0.2383 -0.7018 -3.9215
H 1.2487 -0.8195 -2.8490

**C1CC1CC[C@@H]1CO1**

| conformer | shape | relative energy (kcal/mol) |
| --- | --- | --- |
| 1 | C2-C3-C4-C5 -88°; C3-C4-C5-C6 61°; C4-C5-C6-C7 136° | 0.00 |
| 2 | C2-C3-C4-C5 153°; C3-C4-C5-C6 -177°; C4-C5-C6-C7 143° | 0.01 |
| 3 | C2-C3-C4-C5 150°; C3-C4-C5-C6 64°; C4-C5-C6-C7 -96° | 0.44 |
| 4 | C2-C3-C4-C5 150°; C3-C4-C5-C6 64°; C4-C5-C6-C7 140° | 0.46 |
| 5 | C2-C3-C4-C5 -82°; C3-C4-C5-C6 -179°; C4-C5-C6-C7 -92° | 0.48 |